# Effects of one substituent (calculated, isolated molecules, 298.15 K, from a machine-learned potential, ±0.02 eV)

## Bond dissociation enthalpy

substituent	molecule	product	bond dissociation enthalpy (eV)
isopropyl	CC(C)N1CCC(Br)CC1	CC(C)N1[CH]CC(Br)CC1 + [H]	3.947
tert-butyl	CC(C)(C)N1CCC(Br)CC1	CC(C)(C)N1[CH]CC(Br)CC1 + [H]	3.956
methyl	CN1CCC(Br)CC1	CN1[CH]CC(Br)CC1 + [H]	3.991
dimethylamino	CN(C)N1CCC(Br)CC1	CN(C)N1[CH]CC(Br)CC1 + [H]	3.992
hydroxymethyl	OCN1CCC(Br)CC1	OCN1[CH]CC(Br)CC1 + [H]	4.032
cyclopropyl	BrC1CCN(C2CC2)CC1	BrC1C[CH]N(C2CC2)CC1 + [H]	4.044
methoxycarbonyl	COC(=O)N1CCC(Br)CC1	COC(=O)N1[CH]CC(Br)CC1 + [H]	4.063
nitro	O=[N+]([O-])N1CCC(Br)CC1	O=[N+]([O-])N1[CH]CC(Br)CC1 + [H]	4.093
acetoxy	CC(=O)ON1CCC(Br)CC1	CC(=O)ON1[CH]CC(Br)CC1 + [H]	4.108
carboxy	O=C(O)N1CCC(Br)CC1	O=C(O)N1[CH]CC(Br)CC1 + [H]	4.113
carbamoyl	NC(=O)N1CCC(Br)CC1	NC(=O)N1[CH]CC(Br)CC1 + [H]	4.130
methylsulfonyl	CS(=O)(=O)N1CCC(Br)CC1	CS(=O)(=O)N1[CH]CC(Br)CC1 + [H]	4.195

substituent	molecule	product	bond dissociation enthalpy (eV)
formyl	O=CC1CCN([N+](=O)[O-])CC1	O=C[C]1CCN([N+](=O)[O-])CC1 + [H]	3.751
phenyl	O=[N+]([O-])N1CCC(c2ccccc2)CC1	O=[N+]([O-])N1CC[C](c2ccccc2)CC1 + [H]	3.847
acetyl	CC(=O)C1CCN([N+](=O)[O-])CC1	CC(=O)[C]1CCN([N+](=O)[O-])CC1 + [H]	3.895
carboxy	O=C(O)C1CCN([N+](=O)[O-])CC1	O=C(O)[C]1CCN([N+](=O)[O-])CC1 + [H]	3.938
dimethylamino	CN(C)C1CCN([N+](=O)[O-])CC1	CN(C)[C]1CCN([N+](=O)[O-])CC1 + [H]	3.970
methylthio	CSC1CCN([N+](=O)[O-])CC1	CS[C]1CCN([N+](=O)[O-])CC1 + [H]	3.999
chloro	O=[N+]([O-])N1CCC(Cl)CC1	O=[N+]([O-])N1CC[C](Cl)CC1 + [H]	4.216
tert-butyl	CC(C)(C)C1CCN([N+](=O)[O-])CC1	CC(C)(C)[C]1CCN([N+](=O)[O-])CC1 + [H]	4.227
isopropyl	CC(C)C1CCN([N+](=O)[O-])CC1	CC(C)[C]1CCN([N+](=O)[O-])CC1 + [H]	4.242
aminomethyl	NCC1CCN([N+](=O)[O-])CC1	NC[C]1CCN([N+](=O)[O-])CC1 + [H]	4.260
H	O=[N+]([O-])N1CCCCC1	O=[N+]([O-])N1CC[CH]CC1 + [H]	4.295
acetoxy	CC(=O)OC1CCN([N+](=O)[O-])CC1	CC(=O)O[C]1CCN([N+](=O)[O-])CC1 + [H]	4.307

## Hydration of the carbonyl group with O

substituent	molecule	product	reaction enthalpy (eV)
methoxycarbonyl	COC(=O)CC(=O)c1cccc(OC(C)=O)c1	COC(=O)CC(O)(O)c1cccc(OC(C)=O)c1	-0.347
fluoro	CC(=O)Oc1cccc(C(=O)CF)c1	CC(=O)Oc1cccc(C(O)(O)CF)c1	-0.329
dimethylamino	CC(=O)Oc1cccc(C(=O)CN(C)C)c1	CC(=O)Oc1cccc(C(O)(O)CN(C)C)c1	-0.329
amino	CC(=O)Oc1cccc(C(=O)CN)c1	CC(=O)Oc1cccc(C(O)(O)CN)c1	-0.319
carbamoyl	CC(=O)Oc1cccc(C(=O)CC(N)=O)c1	CC(=O)Oc1cccc(C(O)(O)CC(N)=O)c1	-0.313
chloro	CC(=O)Oc1cccc(C(=O)CCl)c1	CC(=O)Oc1cccc(C(O)(O)CCl)c1	-0.312
methoxy	COCC(=O)c1cccc(OC(C)=O)c1	COCC(O)(O)c1cccc(OC(C)=O)c1	-0.304
bromo	CC(=O)Oc1cccc(C(=O)CBr)c1	CC(=O)Oc1cccc(C(O)(O)CBr)c1	-0.281
cyano	CC(=O)Oc1cccc(C(=O)CC#N)c1	CC(=O)Oc1cccc(C(O)(O)CC#N)c1	-0.273
hydroxy	CC(=O)Oc1cccc(C(=O)CO)c1	CC(=O)Oc1cccc(C(O)(O)CO)c1	-0.225
trifluoromethyl	CC(=O)Oc1cccc(C(=O)CC(F)(F)F)c1	CC(=O)Oc1cccc(C(O)(O)CC(F)(F)F)c1	-0.222
ethyl	CCCC(=O)c1cccc(OC(C)=O)c1	CCCC(O)(O)c1cccc(OC(C)=O)c1	-0.123